A relaxed molecule: calculated positions (Å); atoms in the order of the SMILES, hydrogens last

FC(F)(F)c1ccc(C2=C[C@H]2S)cc1

atom	x (Å)	y (Å)	z (Å)
F1	-0.837	-4.268	-0.870
C2	0.001	-3.686	-0.005
F3	1.227	-4.155	-0.257
F4	-0.339	-4.122	1.217
C5	-0.056	-2.190	-0.092
C6	1.072	-1.439	0.213
C7	1.006	-0.053	0.166
C8	-0.186	0.583	-0.183
C9	-0.236	2.024	-0.230
C10	-0.860	3.153	-0.391
C11	0.583	3.250	-0.005
S12	1.079	3.649	1.686
C13	-1.318	-0.183	-0.480
C14	-1.254	-1.566	-0.435
H15	1.995	-1.933	0.477
H16	1.876	0.545	0.398
H17	-1.750	3.715	-0.597
H18	1.325	3.539	-0.741
H19	1.036	4.980	1.553
H20	-2.240	0.312	-0.749
H21	-2.123	-2.161	-0.672